Bond dissociation enthalpy by substituent, computed (isolated molecules, 298.15 K, machine-learned potential, ±0.02 eV)

substituent	molecule	product	bond dissociation enthalpy (eV)
phenyl	Brc1ccncc1-c1ccccc1	Brc1c[c]ncc1-c1ccccc1 + [H]	4.667
methylthio	CSc1cnccc1Br	CSc1cn[c]cc1Br + [H]	4.672
methoxycarbonyl	COC(=O)c1cnccc1Br	COC(=O)c1cn[c]cc1Br + [H]	4.679
acetyl	CC(=O)c1cnccc1Br	CC(=O)c1cn[c]cc1Br + [H]	4.681
carbamoyl	NC(=O)c1cnccc1Br	NC(=O)c1cn[c]cc1Br + [H]	4.682
carboxy	O=C(O)c1cnccc1Br	O=C(O)c1cn[c]cc1Br + [H]	4.682
chloro	Clc1cnccc1Br	Clc1cn[c]cc1Br + [H]	4.703
nitro	O=[N+]([O-])c1cnccc1Br	O=[N+]([O-])c1cn[c]cc1Br + [H]	4.712